Conformers of c1cc(CCC[C@@H]2C[C@H]3CCNC[C@H]3C2)ccn1, computed (gas phase, atoms numbered as in the SMILES, hydrogens last, ±0.1 kcal/mol)

| conformer | shape | relative energy (kcal/mol) |
| --- | --- | --- |
| 1 | C2-C3-C4-C5 -73°; C3-C4-C5-C6 -63°; C4-C5-C6-C7 -179°; C5-C6-C7-C8 -62°; C8 on C9 equatorial; C15 on C14 axial | 0.00 |
| 2 | C2-C3-C4-C5 -87°; C3-C4-C5-C6 179°; C4-C5-C6-C7 -178°; C5-C6-C7-C8 -63°; C8 on C9 equatorial; C15 on C14 axial | 0.19 |
| 3 | C2-C3-C4-C5 -66°; C3-C4-C5-C6 -58°; C4-C5-C6-C7 -60°; C5-C6-C7-C8 -58°; C8 on C9 equatorial; C15 on C14 axial | 0.20 |
| 4 | C2-C3-C4-C5 -74°; C3-C4-C5-C6 -62°; C4-C5-C6-C7 -176°; C5-C6-C7-C8 -172°; C8 on C9 equatorial; C15 on C14 axial | 0.21 |
| 5 | C2-C3-C4-C5 88°; C3-C4-C5-C6 179°; C4-C5-C6-C7 179°; C5-C6-C7-C8 -174°; C8 on C9 equatorial; C15 on C14 axial | 0.23 |